Deprotonation enthalpies (calculated, gas phase, 298.15 K, ±0.02 eV):

**CS(=O)CC(S)CC=O**

ion formed,atom,deprotonation enthalpy (eV)
CS(=O)CC([S-])CC=O,S,14.607
CS(=O)CC(S)[CH-]C=O,C,14.999
CS(=O)[CH-]C(S)CC=O,C,15.575
[CH2-]S(=O)CC(S)CC=O,C,15.855

**CSCNC(=O)CF**

ion formed,atom,deprotonation enthalpy (eV)
CSC[N-]C(=O)CF,N,15.220
CSCNC(=O)[CH-]F,C,16.019

**CC(=O)C=C(O)C(N)=O**

ion formed,atom,deprotonation enthalpy (eV)
CC(=O)C=C([O-])C(N)=O,O,14.511
CC(=O)C=C(O)C([NH-])=O,N,14.922

**FCc1cc[nH]n1**

ion formed,atom,deprotonation enthalpy (eV)
FCc1cc[n-]n1,N,15.053

**C#Cc1ccncc1C**

ion formed,atom,deprotonation enthalpy (eV)
[C-]#Cc1ccncc1C,C,15.753